**Calculated reaction enthalpies from bond strengths (isolated molecules, 298.15 K, bond dissociation enthalpies in kJ/mol, from a machine-learned potential, ±2 kJ/mol)**

CC(C)(C)C=CC=CN + hydrogen bromide (Br) → NBr + C=CC=CC(C)(C)C; broken N-C in CC(C)(C)C=CC=CN 429.7, Br-H in hydrogen bromide (Br) 364.7; formed N-Br in NBr 217.8, C-H in C=CC=CC(C)(C)C 467.5; ΔH 794.4 - 685.3 = 109.1 kJ/mol